**Deprotonation enthalpy by substituent (computed, isolated molecules, 298.15 K, ±0.6 kcal/mol)**

substituent: molecule; product; deprotonation enthalpy (kcal/mol)
methylsulfonyl: CS(=O)(=O)c1cccc2cc(C(=O)O)[nH]c12; CS(=O)(=O)c1cccc2cc(C(=O)O)[n-]c12; 325.6
nitro: O=C(O)c1cc2cccc([N+](=O)[O-])c2[nH]1; O=C(O)c1cc2cccc([N+](=O)[O-])c2[n-]1; 328.8
hydroxymethyl: O=C(O)c1cc2cccc(CO)c2[nH]1; O=C(O)c1cc2cccc(CO)c2[n-]1; 329.0
bromo: O=C(O)c1cc2cccc(Br)c2[nH]1; O=C(O)c1cc2cccc(Br)c2[n-]1; 329.7
carbamoyl: NC(=O)c1cccc2cc(C(=O)O)[nH]c12; NC(=O)c1cccc2cc(C(=O)O)[n-]c12; 331.4
ethynyl: C#Cc1cccc2cc(C(=O)O)[nH]c12; C#Cc1cccc2cc(C(=O)O)[n-]c12; 332.0
ethyl: CCc1cccc2cc(C(=O)O)[nH]c12; CCc1cccc2cc(C(=O)O)[n-]c12; 333.3
cyano: N#Cc1cccc2cc(C(=O)O)[nH]c12; N#Cc1cccc2cc(C(=O)O)[n-]c12; 333.3
formyl: O=Cc1cccc2cc(C(=O)O)[nH]c12; O=Cc1cccc2cc(C(=O)O)[n-]c12; 334.1
methoxy: COc1cccc2cc(C(=O)O)[nH]c12; COc1cccc2cc(C(=O)O)[n-]c12; 336.2
acetyl: CC(=O)c1cccc2cc(C(=O)O)[nH]c12; CC(=O)c1cccc2cc(C(=O)O)[n-]c12; 337.8
aminomethyl: NCc1cccc2cc(C(=O)O)[nH]c12; NCc1cccc2cc(C(=O)O)[n-]c12; 340.5